Electron affinities of radicals (calculated, isolated molecules, 298.15 K, machine-learned potential, ±0.5 kcal/mol)

radical	anion	electron affinity (kcal/mol)
[NH]c1ccnc(NO)n1	[NH-]c1ccnc(NO)n1	67.6
Nc1ccnc([N]O)n1	Nc1ccnc([N-]O)n1	44.9
Nc1ccnc(N[O])n1	Nc1ccnc(N[O-])n1	30.9